Computed heats of reaction (isolated molecules, 298.15 K, ±0.6 kcal/mol)

reaction,type,ΔH (kcal/mol)
CC(=O)Oc1cccc(CCN(C)C)c1 + ClCl (chlorine) = CN(C)CCc1cccc(OC(=O)CCl)c1 + Cl (hydrogen chloride),chlorination of a saturated carbon,-22.5
CC(=O)Oc1cccc(CCN(C)C)c1 + ClCl (chlorine) = CC(=O)Oc1cccc(CC(Cl)N(C)C)c1 + Cl (hydrogen chloride),chlorination of a saturated carbon,-36.0
CC(=O)Oc1cccc(CCN(C)C)c1 + C (methane) = CCc1cccc(OC(C)=O)c1 + CN(C)C (trimethylamine),exchange of groups with methane,3.7
CC(=O)Oc1cccc(CCN(C)C)c1 + C (methane) = CC (ethane) + CN(C)CCc1cccc(OC=O)c1,exchange of groups with methane,10.1
CCn1cnnn1 + ClCl (chlorine) = ClCCn1cnnn1 + Cl (hydrogen chloride),chlorination of a saturated carbon,-27.0
CCn1cnnn1 + ClCl (chlorine) = CCn1nnnc1Cl + Cl (hydrogen chloride),chlorination of the aromatic ring,-25.4
CCn1cnnn1 + ClCl (chlorine) = CC(Cl)n1cnnn1 + Cl (hydrogen chloride),chlorination of a saturated carbon,-27.1
CCn1cnnn1 + C (methane) = CC (ethane) + Cn1cnnn1,exchange of groups with methane,5.0
NC(=O)c1cnn[nH]1 + O[N+](=O)[O-] (nitric acid) = NC(=O)c1[nH]nnc1[N+](=O)[O-] + O (water),nitration of the aromatic ring with nitric acid,-25.5
NC(=O)c1cnn[nH]1 + C (methane) = Cc1cnn[nH]1 + NC=O (formamide),exchange of groups with methane,8.0
NC(=O)c1cnn[nH]1 + O (water) = N (ammonia) + O=C(O)c1cnn[nH]1,hydrolysis of the C(=O)-N bond,2.2
NC(=O)c1cnn[nH]1 + ClCl (chlorine) = NC(=O)c1[nH]nnc1Cl + Cl (hydrogen chloride),chlorination of the aromatic ring,-27.5